Calculated deprotonation enthalpies (isolated molecules, 298.15 K, ±0.5 kcal/mol):

C#CC1CCC=CC1Oc1ccccc1

ion formed                atom  deprotonation enthalpy (kcal/mol)
[C-]#CC1CCC=CC1Oc1ccccc1  C     372.4

C#CCC1C=CCCC1CCl

ion formed           atom  deprotonation enthalpy (kcal/mol)
[C-]#CCC1C=CCCC1CCl  C     374.5

C#CCC1C=CCCC1N(C)C

ion formed             atom  deprotonation enthalpy (kcal/mol)
[C-]#CCC1C=CCCC1N(C)C  C     379.8

C#CCC1C=CCCC1S(C)=O

ion formed                atom  deprotonation enthalpy (kcal/mol)
C#CCC1C=CCCC1S([CH2-])=O  C     369.5
[C-]#CCC1C=CCCC1S(C)=O    C     369.8
C#CCC1C=CCC[C-]1S(C)=O    C     372.9

C#CCC1C=CCCC1c1ccc(N)cc1

ion formed                    atom  deprotonation enthalpy (kcal/mol)
C#CCC1C=CCCC1c1ccc([NH-])cc1  N     363.9
[C-]#CCC1C=CCCC1c1ccc(N)cc1   C     377.1

C#CCC1CCC=CC1C(=O)O

ion formed              atom  deprotonation enthalpy (kcal/mol)
C#CCC1CCC=CC1C(=O)[O-]  O     338.6
C#CCC1CCC=C[C-]1C(=O)O  C     350.6
[C-]#CCC1CCC=CC1C(=O)O  C     363.4